**Computed conformers (isolated molecules, atoms numbered as in the SMILES, hydrogens last, machine-learned potential, ±0.4 kJ/mol)**

O=S(=O)([C@@H]1CCSCO1)[C@@]1(B(O)O)Nc2nc[nH]c2[C@H]1B(O)O:

conformer	shape	ΔE (kJ/mol)
1	O1-S2-C4-C5 58°; O1-S2-C10-B11 46°; S2-C10-B11-O12 142°; C10-B11-O12-H31 175°; C10-B11-O13-H32 19°; S2 on C4 equatorial; hydrogen bond O13-H···O1 1.95 Å; hydrogen bond N14-H···O12 2.30 Å; hydrogen bond O22-H···O3 2.13 Å	0.0
2	O1-S2-C4-C5 52°; O1-S2-C10-B11 46°; S2-C10-B11-O12 146°; C10-B11-O12-H31 -6°; C10-B11-O13-H32 25°; S2 on C4 equatorial; hydrogen bond O13-H···O1 1.93 Å; hydrogen bond O22-H···O13 2.22 Å	11.9
3	O1-S2-C4-C5 -40°; O1-S2-C10-B11 -81°; S2-C10-B11-O12 -49°; C10-B11-O12-H31 10°; C10-B11-O13-H32 -7°; S2 on C4 equatorial; hydrogen bond O12-H···O3 2.02 Å; hydrogen bond N14-H···O1 2.28 Å	22.1
4	O1-S2-C4-C5 26°; O1-S2-C10-B11 81°; S2-C10-B11-O12 124°; C10-B11-O12-H31 0°; C10-B11-O13-H32 -3°; S2 on C4 equatorial; hydrogen bond O13-H···O23 2.13 Å	36.7
5	O1-S2-C4-C5 71°; O1-S2-C10-B11 12°; S2-C10-B11-O12 95°; C10-B11-O12-H31 -180°; C10-B11-O13-H32 176°; S2 on C4 equatorial	51.7

O=S(=O)([C@@H]1CCSCO1)[C@]1(B(O)O)Nc2nc[nH]c2[C@@H]1B(O)O:

conformer	shape	ΔE (kJ/mol)
1	O1-S2-C4-C5 71°; O1-S2-C10-B11 -51°; S2-C10-B11-O12 108°; C10-B11-O12-H31 -180°; C10-B11-O13-H32 -180°; S2 on C4 equatorial; hydrogen bond O23-H···O1 1.96 Å	0.0
2	O1-S2-C4-C5 -56°; O1-S2-C10-B11 73°; S2-C10-B11-O12 124°; C10-B11-O12-H31 -179°; C10-B11-O13-H32 16°; S2 on C4 equatorial; hydrogen bond O13-H···O1 2.10 Å	14.6
3	O1-S2-C4-C5 -40°; O1-S2-C10-B11 -138°; S2-C10-B11-O12 -93°; C10-B11-O12-H31 178°; C10-B11-O13-H32 -176°; S2 on C4 equatorial; hydrogen bond N14-H···O9 2.17 Å; hydrogen bond O23-H···O13 2.01 Å	14.6
4	O1-S2-C4-C5 37°; O1-S2-C10-B11 49°; S2-C10-B11-O12 70°; C10-B11-O12-H31 1°; C10-B11-O13-H32 -178°; hydrogen bond O12-H···O23 2.04 Å	21.2

O=S(=O)([C@@H]1CCSCO1)[C@]1(B(O)O)Nc2nc[nH]c2[C@H]1B(O)O:

conformer	shape	ΔE (kJ/mol)
1	O1-S2-C4-C5 -155°; O1-S2-C10-B11 -44°; S2-C10-B11-O12 30°; C10-B11-O12-H31 -9°; C10-B11-O13-H32 -7°; S2 on C4 equatorial; hydrogen bond O12-H···O1 1.96 Å; hydrogen bond O23-H···O1 1.99 Å	0.0
2	O1-S2-C4-C5 -175°; O1-S2-C10-B11 68°; S2-C10-B11-O12 -116°; C10-B11-O12-H31 2°; C10-B11-O13-H32 175°; S2 on C4 equatorial; hydrogen bond N14-H···O1 2.21 Å	31.8
3	O1-S2-C4-C5 57°; O1-S2-C10-B11 -170°; S2-C10-B11-O12 145°; C10-B11-O12-H31 173°; C10-B11-O13-H32 3°; hydrogen bond O13-H···O3 2.00 Å	41.2
4	O1-S2-C4-C5 -46°; O1-S2-C10-B11 -177°; S2-C10-B11-O12 -160°; C10-B11-O12-H31 19°; C10-B11-O13-H32 -1°; S2 on C4 equatorial; hydrogen bond O13-H···O9 1.76 Å	44.9
5	O1-S2-C4-C5 -172°; O1-S2-C10-B11 61°; S2-C10-B11-O12 -31°; C10-B11-O12-H31 -2°; C10-B11-O13-H32 9°; S2 on C4 equatorial; hydrogen bond O12-H···O1 1.96 Å; hydrogen bond O13-H···O22 2.04 Å	53.1

COC(=O)CNC(=O)c1cccc(CN)c1:

conformer	shape	ΔE (kJ/mol)
1	C1-O2-C3-O4 1°; O2-C3-C5-N6 -177°; C3-C5-N6-C7 -172°; C5-N6-C7-O8 -3°; N6-C7-C9-C10 18°	0.0
2	C1-O2-C3-O4 0°; O2-C3-C5-N6 -177°; C3-C5-N6-C7 -173°; C5-N6-C7-O8 -3°; N6-C7-C9-C10 -167°	0.2
3	C1-O2-C3-O4 0°; O2-C3-C5-N6 -177°; C3-C5-N6-C7 -174°; C5-N6-C7-O8 -2°; N6-C7-C9-C10 18°	0.8
4	C1-O2-C3-O4 0°; O2-C3-C5-N6 -178°; C3-C5-N6-C7 -175°; C5-N6-C7-O8 -2°; N6-C7-C9-C10 20°	3.0
5	C1-O2-C3-O4 0°; O2-C3-C5-N6 -179°; C3-C5-N6-C7 -173°; C5-N6-C7-O8 -3°; N6-C7-C9-C10 21°	3.1

C[S@@](=O)c1cccc([C@@H]2CO2)c1:

conformer	shape	ΔE (kJ/mol)
1	C1-S2-C4-C5 -103°; C7-C8-C9-C10 -128°	0.0
2	C1-S2-C4-C5 80°; C7-C8-C9-C10 50°	0.3
3	C1-S2-C4-C5 -101°; C7-C8-C9-C10 49°	2.1
4	C1-S2-C4-C5 74°; C7-C8-C9-C10 -139°	3.3

C[S@@](=O)c1cccc([C@H]2CO2)c1:

conformer	shape	ΔE (kJ/mol)
1	C1-S2-C4-C5 74°; C7-C8-C9-C10 -51°	0.0
2	C1-S2-C4-C5 -111°; C7-C8-C9-C10 123°	0.8
3	C1-S2-C4-C5 -104°; C7-C8-C9-C10 -49°	1.2
4	C1-S2-C4-C5 81°; C7-C8-C9-C10 138°	1.2